**Electron affinities of radicals (computed, isolated molecules, 298.15 K, ±0.02 eV)**

radical: anion | electron affinity (eV)
COC([NH])(O)CP(C)C: COC([NH-])(O)CP(C)C | 1.897
COC(N)([O])CP(C)C: COC(N)([O-])CP(C)C | 2.761
[NH]C(=O)c1cc(O)on1: [NH-]C(=O)c1cc(O)on1 | 3.269
NC(=O)c1cc([O])on1: NC(=O)c1cc([O-])on1 | 3.053
[NH]C1CCCC(S)N1: [NH-]C1CCCC(S)N1 | 1.354
NC1CCCC([S])N1: NC1CCCC([S-])N1 | 2.267
COC(=O)[C](O)C=O: COC(=O)[C-](O)C=O | 2.298
COC(=O)C([O])C=O: COC(=O)C([O-])C=O | 2.836
CC=CC(=O)[CH]N: CC=CC(=O)[CH-]N | 1.221
CC=CC(=O)C[NH]: CC=CC(=O)C[NH-] | 1.381
N#C[CH][SiH3]: N#C[CH-][SiH3] | 2.257